Enthalpies of isomers, calculated (isolated molecules, 298.15 K)

C8H7N3S (±0.02 eV)

| isomer | relative enthalpy (eV) |
| --- | --- |
| N#Cc1ccc(NC(N)=S)cc1 | 0.000 |
| N#CNC(=S)Nc1ccccc1 | 0.592 |
| CSc1nccc2nnccc12 | 1.225 |

C17H19N (±0.012 eV)

| isomer | relative enthalpy (eV) |
| --- | --- |
| CN(C)/C=C/c1cccc(Cc2ccccc2)c1 | 0.000 |
| CN(C)/C=C\c1cccc(Cc2ccccc2)c1 | 0.116 |

C6H6FN (±0.008 eV)

| isomer | relative enthalpy (eV) |
| --- | --- |
| C#C/C=C/C=N/CF | 0.000 |
| C#C/C=C\C=N\CF | 0.011 |
| C#C/C=C\C=N/CF | 0.215 |
| C#C/C=C/C=N\CF | 0.240 |

C13H24 (±0.01 eV)

| isomer | relative enthalpy (eV) |
| --- | --- |
| CC(C)(C)[C@H]1CCC[C@@H](C2CC2)C1 | 0.000 |
| CC(C)(C)[C@H]1CCC[C@H](C2CC2)C1 | 0.068 |

C6H9ClO (±0.008 eV)

| isomer | relative enthalpy (eV) |
| --- | --- |
| CC(=O)[C@@H]1C[C@H](Cl)C1 | 0.000 |
| CC(=O)[C@@H]1C[C@@H](Cl)C1 | 0.025 |

C6H9NO2 (±0.008 eV)

| isomer | relative enthalpy (eV) |
| --- | --- |
| NC(=O)[C@H]1CC[C@@H]1C=O | 0.000 |
| NC(=O)[C@H]1CC[C@H]1C=O | 0.148 |

C8H12O3S (±0.01 eV)

| isomer | relative enthalpy (eV) |
| --- | --- |
| CS[C@H]1COC(=O)[C@H]1CC(C)=O | 0.000 |
| CS[C@H]1COC(=O)[C@@H]1CC(C)=O | 0.013 |

C10H11NO4S (±0.011 eV)

| isomer | relative enthalpy (eV) |
| --- | --- |
| CS(=O)(=O)C(=O)/C=C/[C@H](O)c1ccncc1 | 0.000 |
| CS(=O)(=O)C(=O)/C=C\[C@H](O)c1ccncc1 | 0.077 |